# Conformers of CP(C)/C=C(\C1CC1)C(F)(F)F, computed (isolated molecules, atoms numbered as in the SMILES, hydrogens last, ±0.4 kJ/mol)

conformer	shape	energy above the lowest (kJ/mol)
1	C1-P2-C4-C5 160°; C4-C5-C6-C7 41°; C4-C5-C9-F10 130°	0.00
2	C1-P2-C4-C5 -73°; C4-C5-C6-C7 115°; C4-C5-C9-F10 115°	0.76
3	C1-P2-C4-C5 149°; C4-C5-C6-C7 -40°; C4-C5-C9-F10 122°	6.94